Vibrations of N#C[C@@H](Br)CC(F)(F)F, C4H3BrF3N, calculated (gas phase, harmonic)

Harmonic vibrations (cm^-1): 32, 87, 123, 155, 194, 225, 350, 369, 449, 529, 543, 579, 632, 754, 846, 867, 994, 1098, 1146, 1189, 1222, 1283, 1307, 1370, 1413, 1480, 2296, 3094, 3128, 3157
Zero-point energy: 44.2 kcal/mol
Entropy at 298.15 K (vibrations below 60 cm^-1 counted as 60): 403.9 J/(mol K)
Rotational constants (GHz): 1.912, 0.597, 0.500